# Isomers (computed, isolated molecules, 298.15 K)

## C6H11FN2O (±0.2 kcal/mol)

isomer: relative enthalpy (kcal/mol)
CN(C)[C@@H]1NC(=O)[C@H]1CF: 0.0
CN(C)[C@@H]1NC(=O)[C@@H]1CF: 1.0

## C8H10O4 (±0.2 kcal/mol)

CC(=O)O/C=C\[C@@H](C=O)[C@H]1CO1: 0.0
CC(=O)O/C=C\[C@@H](C=O)[C@@H]1CO1: 0.3
CC(=O)O/C=C/[C@@H](C=O)[C@@H]1CO1: 0.8
CC(=O)O/C=C/[C@@H](C=O)[C@H]1CO1: 1.0

## C7H8N6O4S (±0.3 kcal/mol)

NC(=O)[C@@H]1N[C@@H]2[C@H](O1)S[C@@H]2C(=O)Nc1nnno1: 0.0
NC(=O)[C@@H]1N[C@H]2[C@@H](O1)S[C@H]2C(=O)Nc1nnno1: 0.9
NC(=O)[C@@H]1N[C@@H]2[C@@H](C(=O)Nc3nnno3)S[C@@H]2O1: 2.1

## C8H5BrOS (±0.5 kcal/mol)

Sc1cc2ccc(Br)cc2o1: 0.0
Brc1ccc(-c2ccco2)s1: 13.4

## C12H11N7O2 (±0.3 kcal/mol)

O=C(c1cn[nH]c1)c1nnc2c(n1)[C@@H]1[C@@H]2NC[C@@H]1/C=N/O: 0.0
O=C(c1cn[nH]c1)c1nnc2c(n1)[C@@H]1[C@@H](/C=N\O)CN[C@@H]21: 0.7
O=C(c1cn[nH]c1)c1nnc2c(n1)[C@@H]1[C@@H]2NC[C@@H]1/C=N\O: 1.2
O=C(c1cn[nH]c1)c1nnc2c(n1)[C@@H]1[C@@H](/C=N/O)CN[C@@H]21: 1.6

## C11H16N2O (±0.6 kcal/mol)

CC(=O)Nc1cccc(C(C)(C)C)n1: 0.0
CC(=O)Nc1ccncc1C(C)(C)C: 13.1

## C11H12N2O6 (±0.3 kcal/mol)

COC(=O)[C@@H](C(C)=O)[C@@H](Oc1cccnn1)C(=O)O: 0.0
COC(=O)[C@@H](C(C)=O)[C@H](Oc1cccnn1)C(=O)O: 3.8

## C5H7ClO (±0.3 kcal/mol)

C=C[C@@H](O)/C=C/Cl: 0.0
C=C(C)[C@@H]1O[C@H]1Cl: 5.7
C#CC[C@@H](Cl)CO: 9.0
Cl/C=C\C[C@@H]1CO1: 10.4
OC[C@@H]1[C@H]2[C@H](Cl)[C@@H]12: 24.6